Heats of reaction (computed, gas phase, 298.15 K, ±0.6 kcal/mol)

| reaction | type | ΔH (kcal/mol) | ΔG (kcal/mol) |
| --- | --- | --- | --- |
| Sc1ccc(Cl)nn1 + ClCl ⇌ Sc1nnc(Cl)cc1Cl + Cl | chlorination of the aromatic ring | -27.7 | -27.1 |
| Sc1ccc(S)nn1 + O[N+](=O)[O-] ⇌ O=[N+]([O-])c1cc(S)nnc1S + O | nitration of the aromatic ring with nitric acid | -23.6 | -22.3 |
| Sc1cccnn1 + ClCl ⇌ Sc1ccc(Cl)nn1 + Cl | chlorination of the aromatic ring | -28.7 | -28.2 |
| c1cc(C2CC2)nnc1C1CC1 + ClCl ⇌ ClC1(c2ccc(C3CC3)nn2)CC1 + Cl | chlorination of a saturated carbon | -28.3 | -27.7 |